Conformers (computed, isolated molecules, atoms numbered as in the SMILES, hydrogens last, ±0.4 kJ/mol):

C[C@H]1CO[C@H]2CS[C@H](NO)C[C@@H]2C1:

conformer	shape	relative energy (kJ/mol)
1	S7-C8-N9-O10 166°; C8-N9-O10-H25 125°	0.0
2	S7-C8-N9-O10 179°; C8-N9-O10-H25 -124°	1.2
3	S7-C8-N9-O10 79°; C8-N9-O10-H25 -115°	1.6
4	S7-C8-N9-O10 64°; C8-N9-O10-H25 -47°	2.6
5	S7-C8-N9-O10 -62°; C8-N9-O10-H25 48°	4.1

C[C@H]1CO[C@H]2CS[C@@H](NO)C[C@H]2C1:

conformer	shape	relative energy (kJ/mol)
1	S7-C8-N9-O10 -54°; C8-N9-O10-H25 53°	0.0
2	S7-C8-N9-O10 -164°; C8-N9-O10-H25 -124°	1.3
3	S7-C8-N9-O10 -73°; C8-N9-O10-H25 106°	2.6
4	S7-C8-N9-O10 175°; C8-N9-O10-H25 126°	5.3
5	S7-C8-N9-O10 71°; C8-N9-O10-H25 -110°	5.7

C[C@H]1CO[C@H]2CS[C@@H](NO)C[C@@H]2C1:

conformer	shape	relative energy (kJ/mol)
1	S7-C8-N9-O10 -164°; C8-N9-O10-H25 -126°	0.0
2	S7-C8-N9-O10 -59°; C8-N9-O10-H25 -124°	8.8
3	S7-C8-N9-O10 70°; C8-N9-O10-H25 -119°	17.4
4	S7-C8-N9-O10 80°; C8-N9-O10-H25 -108°	17.6
5	S7-C8-N9-O10 -178°; C8-N9-O10-H25 124°	27.5